A distorted molecule, calculated positions (Å) and forces (kJ/mol/Å, ±0.9). Atoms in the order of the SMILES, hydrogens last

**CC(=O)O[C@H]1CN1c1ccc(Cl)cc1**

Energy above the relaxed shape: 145.7 kJ/mol

atom x y z Fx Fy Fz
C1 1.401 3.531 -2.042 -198.7 -209.9 -376.9
C2 0.560 2.428 -1.442 -36.5 230.1 171.5
O3 -0.067 2.619 -0.409 51.2 -73.3 -101.8
O4 0.567 1.299 -2.128 103.0 -96.0 -35.4
C5 -0.041 0.223 -1.489 -472.6 97.9 -7.1
C6 0.263 -1.162 -1.853 246.6 126.0 -7.6
N7 0.578 -0.543 -0.516 340.2 66.3 -467.2
C8 -0.005 -0.976 0.549 -281.4 -5.5 647.7
C9 -0.007 -2.281 0.991 171.9 -267.5 -324.2
C10 -0.549 -2.781 2.125 -108.9 193.5 180.7
C11 -1.105 -1.770 2.984 -20.9 -324.7 28.8
Cl12 -1.886 -2.414 4.437 17.4 48.3 -28.2
C13 -1.145 -0.439 2.681 5.9 -144.8 14.8
C14 -0.558 -0.077 1.490 -6.0 -11.7 -51.0
H15 2.403 3.284 -2.032 209.9 -42.1 50.2
H16 1.198 3.573 -3.194 6.6 -0.9 190.0
H17 1.173 4.442 -1.632 -37.6 186.2 109.3
H18 -1.164 0.489 -1.300 198.6 -57.5 -20.0
H19 1.165 -1.259 -2.495 -86.1 -40.0 57.9
H20 -0.486 -1.899 -1.816 -81.0 -65.3 -31.0
H21 0.475 -3.025 0.287 -53.9 74.0 73.2
H22 -0.599 -3.844 2.347 11.1 41.1 6.9
H23 -1.693 0.145 3.388 14.5 91.0 -9.1
H24 -0.543 0.937 1.291 7.0 184.8 -71.5